Calculated effects of one substituent (gas phase, 298.15 K, from a machine-learned potential, ±2 kJ/mol):

Deprotonation enthalpy:

{"substituent": "nitro", "molecule": "Cc1cc([N+](=O)[O-])n[nH]1", "product": "Cc1cc([N+](=O)[O-])n[n-]1", "deprotonation_enthalpy_kj_per_mol": 1395.6}
{"substituent": "carboxy", "molecule": "Cc1cc(C(=O)O)n[nH]1", "product": "Cc1cc(C(=O)O)n[n-]1", "deprotonation_enthalpy_kj_per_mol": 1400.9}
{"substituent": "cyano", "molecule": "Cc1cc(C#N)n[nH]1", "product": "Cc1cc(C#N)n[n-]1", "deprotonation_enthalpy_kj_per_mol": 1407.2}
{"substituent": "4-cyanophenyl", "molecule": "Cc1cc(-c2ccc(C#N)cc2)n[nH]1", "product": "Cc1cc(-c2ccc(C#N)cc2)n[n-]1", "deprotonation_enthalpy_kj_per_mol": 1416.6}
{"substituent": "trifluoromethyl", "molecule": "Cc1cc(C(F)(F)F)n[nH]1", "product": "Cc1cc(C(F)(F)F)n[n-]1", "deprotonation_enthalpy_kj_per_mol": 1428.2}
{"substituent": "acetamido", "molecule": "CC(=O)Nc1cc(C)[nH]n1", "product": "CC(=O)Nc1cc(C)[n-]n1", "deprotonation_enthalpy_kj_per_mol": 1449.4}
{"substituent": "ethynyl", "molecule": "C#Cc1cc(C)[nH]n1", "product": "C#Cc1cc(C)[n-]n1", "deprotonation_enthalpy_kj_per_mol": 1450.1}
{"substituent": "silyl", "molecule": "Cc1cc([SiH3])n[nH]1", "product": "Cc1cc([SiH3])n[n-]1", "deprotonation_enthalpy_kj_per_mol": 1456.1}
{"substituent": "methylthio", "molecule": "CSc1cc(C)[nH]n1", "product": "CSc1cc(C)[n-]n1", "deprotonation_enthalpy_kj_per_mol": 1464.6}
{"substituent": "vinyl", "molecule": "C=Cc1cc(C)[nH]n1", "product": "C=Cc1cc(C)[n-]n1", "deprotonation_enthalpy_kj_per_mol": 1466.7}
{"substituent": "aminomethyl", "molecule": "Cc1cc(CN)n[nH]1", "product": "Cc1cc(CN)n[n-]1", "deprotonation_enthalpy_kj_per_mol": 1472.0}

Imine formation with methylamine with CN:

{"substituent": "cyano", "molecule": "N#CCC(=O)c1cccc(N)c1", "product": "CN=C(CC#N)c1cccc(N)c1 + O", "reaction_enthalpy_kj_per_mol": -2.6}
{"substituent": "acetoxy", "molecule": "CC(=O)OCC(=O)c1cccc(N)c1", "product": "CN=C(COC(C)=O)c1cccc(N)c1 + O", "reaction_enthalpy_kj_per_mol": -0.6}
{"substituent": "hydroxy", "molecule": "Nc1cccc(C(=O)CO)c1", "product": "CN=C(CO)c1cccc(N)c1 + O", "reaction_enthalpy_kj_per_mol": -0.2}
{"substituent": "methoxy", "molecule": "COCC(=O)c1cccc(N)c1", "product": "CN=C(COC)c1cccc(N)c1 + O", "reaction_enthalpy_kj_per_mol": -0.1}
{"substituent": "methylthio", "molecule": "CSCC(=O)c1cccc(N)c1", "product": "CN=C(CSC)c1cccc(N)c1 + O", "reaction_enthalpy_kj_per_mol": 1.2}
{"substituent": "benzyl", "molecule": "Nc1cccc(C(=O)CCc2ccccc2)c1", "product": "CN=C(CCc1ccccc1)c1cccc(N)c1 + O", "reaction_enthalpy_kj_per_mol": 1.6}
{"substituent": "mercapto", "molecule": "Nc1cccc(C(=O)CS)c1", "product": "CN=C(CS)c1cccc(N)c1 + O", "reaction_enthalpy_kj_per_mol": 1.8}
{"substituent": "dimethylamino", "molecule": "CN(C)CC(=O)c1cccc(N)c1", "product": "CN=C(CN(C)C)c1cccc(N)c1 + O", "reaction_enthalpy_kj_per_mol": 1.8}
{"substituent": "ethyl", "molecule": "CCCC(=O)c1cccc(N)c1", "product": "CCCC(=NC)c1cccc(N)c1 + O", "reaction_enthalpy_kj_per_mol": 4.2}
{"substituent": "tert-butyl", "molecule": "CC(C)(C)CC(=O)c1cccc(N)c1", "product": "CN=C(CC(C)(C)C)c1cccc(N)c1 + O", "reaction_enthalpy_kj_per_mol": 4.3}
{"substituent": "methyl", "molecule": "CCC(=O)c1cccc(N)c1", "product": "CCC(=NC)c1cccc(N)c1 + O", "reaction_enthalpy_kj_per_mol": 6.4}
{"substituent": "amino", "molecule": "NCC(=O)c1cccc(N)c1", "product": "CN=C(CN)c1cccc(N)c1 + O", "reaction_enthalpy_kj_per_mol": 10.9}

Oxime formation with NO:

{"substituent": "carbamoyl", "molecule": "CC(=O)OCC(=O)CC(N)=O", "product": "CC(=O)OCC(CC(N)=O)=NO + O", "reaction_enthalpy_kj_per_mol": -49.8}
{"substituent": "acetamido", "molecule": "CC(=O)NCC(=O)COC(C)=O", "product": "CC(=O)NCC(COC(C)=O)=NO + O", "reaction_enthalpy_kj_per_mol": -49.0}
{"substituent": "bromo", "molecule": "CC(=O)OCC(=O)CBr", "product": "CC(=O)OCC(CBr)=NO + O", "reaction_enthalpy_kj_per_mol": -48.6}
{"substituent": "4-chlorophenyl", "molecule": "CC(=O)OCC(=O)Cc1ccc(Cl)cc1", "product": "CC(=O)OCC(Cc1ccc(Cl)cc1)=NO + O", "reaction_enthalpy_kj_per_mol": -46.3}
{"substituent": "ethynyl", "molecule": "C#CCC(=O)COC(C)=O", "product": "C#CCC(COC(C)=O)=NO + O", "reaction_enthalpy_kj_per_mol": -45.0}
{"substituent": "H", "molecule": "CC(=O)COC(C)=O", "product": "CC(=O)OCC(C)=NO + O", "reaction_enthalpy_kj_per_mol": -44.4}
{"substituent": "methoxycarbonyl", "molecule": "COC(=O)CC(=O)COC(C)=O", "product": "COC(=O)CC(COC(C)=O)=NO + O", "reaction_enthalpy_kj_per_mol": -44.4}
{"substituent": "methoxy", "molecule": "COCC(=O)COC(C)=O", "product": "COCC(COC(C)=O)=NO + O", "reaction_enthalpy_kj_per_mol": -41.8}
{"substituent": "dimethylamino", "molecule": "CC(=O)OCC(=O)CN(C)C", "product": "CC(=O)OCC(CN(C)C)=NO + O", "reaction_enthalpy_kj_per_mol": -40.2}
{"substituent": "tert-butyl", "molecule": "CC(=O)OCC(=O)CC(C)(C)C", "product": "CC(=O)OCC(CC(C)(C)C)=NO + O", "reaction_enthalpy_kj_per_mol": -38.1}
{"substituent": "hydroxy", "molecule": "CC(=O)OCC(=O)CO", "product": "CC(=O)OCC(CO)=NO + O", "reaction_enthalpy_kj_per_mol": -37.7}
{"substituent": "hydroxymethyl", "molecule": "CC(=O)OCC(=O)CCO", "product": "CC(=O)OCC(CCO)=NO + O", "reaction_enthalpy_kj_per_mol": -33.0}